Reaction enthalpies from bond strengths (computed, isolated molecules, 298.15 K, bond dissociation enthalpies in kcal/mol, from a machine-learned potential, ±0.5 kcal/mol):

C=COCC=Cc1cccs1 + Cl -> C=COCC=CCl + c1ccsc1
Broken: C-C in C=COCC=Cc1cccs1 123.1, Cl-H in Cl 103.0
Formed: C-Cl in C=COCC=CCl 95.5, C-H in c1ccsc1 117.9
ΔH = 226.1 - 213.4 = 12.7 kcal/mol